Calculated proton affinities (gas phase, 298.15 K, machine-learned potential, ±0.5 kcal/mol)

c1ccc2sncc2c1:

ion formed         atom  proton affinity (kcal/mol)
c1ccc2s[nH+]cc2c1  N     214.2

c1cnc2c(c1)CC2:

ion formed          atom  proton affinity (kcal/mol)
c1c[nH+]c2c(c1)CC2  N     225.7

c1cnc2c(c1)CCO2:

ion formed           atom  proton affinity (kcal/mol)
c1c[nH+]c2c(c1)CCO2  N     226.6
c1cnc2c(c1)CC[OH+]2  O     188.7

c1cnc2c(c1)NC2:

ion formed           atom  proton affinity (kcal/mol)
c1c[nH+]c2c(c1)NC2   N     223.9
c1cnc2c(c1)[NH2+]C2  N     213.9

c1cnc2c(c1)NCC2:

ion formed            atom  proton affinity (kcal/mol)
c1c[nH+]c2c(c1)NCC2   N     230.3
c1cnc2c(c1)[NH2+]CC2  N     214.2

c1cnc2c(c1)NCN2:

ion formed            atom  proton affinity (kcal/mol)
c1c[nH+]c2c(c1)NCN2   N     231.7
c1cnc2c(c1)NC[NH2+]2  N     213.8
c1cnc2c(c1)[NH2+]CN2  N     211.5